Relaxed molecules, calculated positions (Å). Atoms in the order of the SMILES, hydrogens last

**CC(=O)O/C=C\C(=O)OCCN**

atom x y z
C1 1.309 2.681 -3.676
C2 0.171 1.721 -3.553
O3 -0.668 1.492 -4.375
O4 0.216 1.111 -2.324
C5 -0.758 0.200 -2.057
C6 -0.830 -0.443 -0.890
C7 0.100 -0.264 0.238
O8 1.065 0.456 0.274
O9 -0.282 -1.045 1.270
C10 0.543 -0.942 2.443
C11 -0.049 -1.871 3.469
N12 -1.374 -1.400 3.857
H13 1.259 3.407 -2.868
H14 2.248 2.142 -3.570
H15 1.263 3.176 -4.639
H16 -1.465 0.039 -2.857
H17 -1.634 -1.149 -0.759
H18 0.533 0.088 2.794
H19 1.564 -1.222 2.186
H20 -0.039 -2.890 3.070
H21 0.596 -1.853 4.348
H22 -1.992 -1.433 3.056
H23 -1.773 -2.004 4.562

Bonds of each atom but hydrogen, with their lengths:
C1: C2 1.494, H13 1.087, H14 1.088, H15 1.084
C2: C1 1.494, O3 1.197, O4 1.373
O3: C2 1.197
O4: C2 1.373, C5 1.360
C5: O4 1.360, C6 1.334, H16 1.080
C6: C5 1.334, C7 1.473, H17 1.078
C7: C6 1.473, O8 1.205, O9 1.349
O8: C7 1.205
O9: C7 1.349, C10 1.438
C10: O9 1.438, C11 1.505, H18 1.088, H19 1.089
C11: C10 1.505, N12 1.459, H20 1.094, H21 1.090
N12: C11 1.459, H22 1.012, H23 1.010

Angles: C1–C2–O3 127°, C1–C2–O4 110°, O3–C2–O4 124°, C2–O4–C5 117°, O4–C5–C6 122°, C5–C6–C7 125°, C6–C7–O8 127°, C6–C7–O9 110°, O8–C7–O9 123°, C7–O9–C10 115°, O9–C10–C11 107°, C10–C11–N12 110°

C5=C6 Z: O4 and C7 on the same side

**C=C(/C=C/[C@H]1CO1)B(O)O**

atom x y z
C1 -2.696 0.175 -0.775
C2 -1.352 0.076 -0.761
C3 -0.659 0.207 0.521
C4 0.665 0.136 0.716
C5 1.267 0.272 2.049
C6 2.542 -0.374 2.372
O7 2.490 1.026 2.114
B8 -0.608 -0.205 -2.119
O9 -1.098 0.226 -3.319
O10 0.550 -0.920 -2.135
H11 -3.262 0.342 0.134
H12 -3.273 0.064 -1.685
H13 -1.295 0.386 1.384
H14 1.344 -0.039 -0.109
H15 0.583 0.477 2.865
H16 3.037 -0.962 1.609
H17 2.754 -0.647 3.398
H18 -1.873 0.780 -3.228
H19 0.882 -1.021 -3.030

Bonds of each atom but hydrogen, with their lengths:
C1: C2 1.348, H11 1.084, H12 1.083
C2: C1 1.348, C3 1.463, B8 1.574
C3: C2 1.463, C4 1.340, H13 1.087
C4: C3 1.340, C5 1.469, H14 1.083
C5: C4 1.469, C6 1.465, O7 1.438, H15 1.084
C6: C5 1.465, O7 1.425, H16 1.083, H17 1.083
O7: C5 1.438, C6 1.425
B8: C2 1.574, O9 1.366, O10 1.361
O9: B8 1.366, H18 0.957
O10: B8 1.361, H19 0.960

Angles: C1–C2–C3 118°, C1–C2–B8 118°, C3–C2–B8 123°, C2–C3–C4 126°, C3–C4–C5 122°, C4–C5–C6 121°, C4–C5–O7 116°, C6–C5–O7 59°, C5–C6–O7 60°, C5–O7–C6 62°, C2–B8–O9 122°, C2–B8–O10 120°, O9–B8–O10 117°

C3=C4 E: C2 and C5 on opposite sides

**O=C(CC(F)F)OO**

atom x y z
O1 -1.264 -0.451 0.993
C2 -0.516 -0.641 0.067
C3 0.853 -0.051 -0.097
C4 0.843 1.406 0.302
F5 2.112 1.880 0.272
F6 0.122 2.113 -0.603
O7 -0.818 -1.446 -0.960
O8 -2.112 -2.039 -0.773
H9 1.202 -0.144 -1.122
H10 1.533 -0.590 0.561
H11 0.423 1.585 1.288
H12 -2.377 -1.621 0.073

Bonds of each atom but hydrogen, with their lengths:
O1: C2 1.205
C2: O1 1.205, C3 1.500, O7 1.339
C3: C2 1.500, C4 1.511, H9 1.087, H10 1.089
C4: C3 1.511, F5 1.355, F6 1.356, H11 1.087
F5: C4 1.355
F6: C4 1.356
O7: C2 1.339, O8 1.436
O8: O7 1.436, H12 0.980

Angles: O1–C2–C3 126°, O1–C2–O7 123°, C3–C2–O7 111°, C2–C3–C4 110°, C3–C4–F5 109°, C3–C4–F6 109°, F5–C4–F6 108°, C2–O7–O8 111°

**C#CCC/N=C/CO**

atom x y z
C1 1.231 -2.033 1.594
C2 0.756 -1.993 0.488
C3 0.196 -1.894 -0.858
C4 0.331 -0.478 -1.423
N5 -0.503 0.432 -0.667
C6 0.068 1.294 0.064
C7 -0.762 2.218 0.898
O8 -2.135 1.987 0.736
H9 1.640 -2.088 2.572
H10 0.709 -2.594 -1.518
H11 -0.858 -2.169 -0.837
H12 -0.019 -0.481 -2.456
H13 1.384 -0.176 -1.411
H14 1.155 1.393 0.123
H15 -0.475 2.087 1.947
H16 -0.518 3.251 0.627
H17 -2.197 1.243 0.122

Bonds of each atom but hydrogen, with their lengths:
C1: C2 1.204, H9 1.062
C2: C1 1.204, C3 1.461
C3: C2 1.461, C4 1.531, H10 1.090, H11 1.089
C4: C3 1.531, N5 1.447, H12 1.091, H13 1.096
N5: C4 1.447, C6 1.266
C6: N5 1.266, C7 1.496, H14 1.093
C7: C6 1.496, O8 1.402, H15 1.095, H16 1.095
O8: C7 1.402, H17 0.967

Angles: C1–C2–C3 178°, C2–C3–C4 112°, C3–C4–N5 110°, C4–N5–C6 118°, N5–C6–C7 119°, C6–C7–O8 112°

N5=C6 E: C4 and C7 on opposite sides

**FC/C=C/c1ccco1**

atom x y z
F1 3.298 -1.226 -0.236
C2 3.064 0.032 0.290
C3 1.611 0.355 0.297
C4 0.664 -0.478 -0.145
C5 -0.748 -0.181 -0.144
C6 -1.827 -0.903 -0.559
C7 -2.978 -0.093 -0.310
C8 -2.513 1.056 0.235
O9 -1.158 1.024 0.346
H10 3.620 0.751 -0.315
H11 3.472 0.047 1.302
H12 1.343 1.329 0.690
H13 0.942 -1.447 -0.535
H14 -1.794 -1.889 -0.989
H15 -4.007 -0.332 -0.510
H16 -2.990 1.953 0.584

Bonds of each atom but hydrogen, with their lengths:
F1: C2 1.383
C2: F1 1.383, C3 1.488, H10 1.092, H11 1.091
C3: C2 1.488, C4 1.336, H12 1.084
C4: C3 1.336, C5 1.443, H13 1.081
C5: C4 1.443, C6 1.363, O9 1.364
C6: C5 1.363, C7 1.429, H14 1.076
C7: C6 1.429, C8 1.354, H15 1.075
C8: C7 1.354, O9 1.360, H16 1.074
O9: C5 1.364, C8 1.360

Angles: F1–C2–C3 111°, C2–C3–C4 124°, C3–C4–C5 124°, C4–C5–C6 132°, C4–C5–O9 118°, C6–C5–O9 110°, C5–C6–C7 107°, C6–C7–C8 106°, C7–C8–O9 111°, C5–O9–C8 107°

C3=C4 E: C2 and C5 on opposite sides

**C#CC[C@@H]1CC[C@H](C(C)C)CC1**

atom x y z
C1 1.071 3.091 -3.585
C2 0.479 2.792 -2.577
C3 -0.256 2.402 -1.376
C4 -1.034 1.090 -1.558
C5 -1.879 0.779 -0.325
C6 -1.041 0.362 0.883
C7 -0.125 -0.825 0.578
C8 0.734 -1.216 1.789
C9 -0.117 -1.532 3.016
C10 1.637 -2.410 1.490
C11 0.726 -0.509 -0.655
C12 -0.119 -0.095 -1.858
H13 1.592 3.365 -4.466
H14 0.446 2.322 -0.546
H15 -0.957 3.198 -1.115
H16 -1.702 1.235 -2.411
H17 -2.502 1.639 -0.068
H18 -2.561 -0.040 -0.573
H19 -0.426 1.202 1.223
H20 -1.714 0.122 1.705
H21 -0.763 -1.687 0.333
H22 1.372 -0.357 2.027
H23 -0.834 -2.324 2.789
H24 -0.673 -0.666 3.373
H25 0.511 -1.879 3.836
H26 1.042 -3.264 1.159
H27 2.178 -2.711 2.387
H28 2.373 -2.194 0.719
H29 1.434 0.287 -0.399
H30 1.326 -1.373 -0.934
H31 0.526 0.138 -2.707
H32 -0.743 -0.943 -2.155

Bonds of each atom but hydrogen, with their lengths:
C1: C2 1.207, H13 1.060
C2: C1 1.207, C3 1.461
C3: C2 1.461, C4 1.536, H14 1.090, H15 1.092
C4: C3 1.536, C5 1.527, C12 1.527, H16 1.093
C5: C4 1.527, C6 1.528, H17 1.093, H18 1.094
C6: C5 1.528, C7 1.530, H19 1.095, H20 1.089
C7: C6 1.530, C8 1.535, C11 1.531, H21 1.100
C8: C7 1.535, C9 1.526, C10 1.527, H22 1.096
C9: C8 1.526, H23 1.092, H24 1.089, H25 1.090
C10: C8 1.527, H26 1.092, H27 1.090, H28 1.088
C11: C7 1.531, C12 1.527, H29 1.096, H30 1.088
C12: C4 1.527, C11 1.527, H31 1.091, H32 1.094

Angles: C1–C2–C3 178°, C2–C3–C4 113°, C3–C4–C5 111°, C3–C4–C12 112°, C5–C4–C12 109°, C4–C5–C6 113°, C5–C6–C7 112°, C6–C7–C8 112°, C6–C7–C11 109°, C8–C7–C11 112°, C7–C8–C9 112°, C7–C8–C10 112°, C9–C8–C10 109°, C7–C11–C12 113°, C4–C12–C11 113°

C7 [C@H]: H21, C8, C11 anticlockwise seen from C6

**CO[C@](O)(CC(C)(C)C)C(F)(F)F**

atom x y z
C1 -1.302 2.120 1.234
O2 -1.559 0.728 1.115
C3 -0.477 -0.113 1.395
O4 0.038 0.114 2.681
C5 0.738 0.042 0.477
C6 0.687 -0.193 -1.047
C7 -0.515 0.460 -1.729
C8 0.731 -1.681 -1.404
C9 1.963 0.449 -1.599
C10 -1.122 -1.513 1.409
F11 -0.196 -2.467 1.485
F12 -1.912 -1.639 2.486
F13 -1.878 -1.752 0.341
H14 -2.272 2.602 1.173
H15 -0.671 2.482 0.423
H16 -0.834 2.355 2.188
H17 -0.679 -0.016 3.311
H18 1.517 -0.592 0.899
H19 1.067 1.068 0.656
H20 -0.441 0.308 -2.807
H21 -1.458 0.040 -1.388
H22 -0.536 1.535 -1.550
H23 0.859 -1.789 -2.482
H24 1.574 -2.172 -0.916
H25 -0.177 -2.206 -1.126
H26 2.032 0.292 -2.676
H27 2.851 0.014 -1.137
H28 1.975 1.524 -1.412

Bonds of each atom but hydrogen, with their lengths:
C1: O2 1.421, H14 1.085, H15 1.089, H16 1.088
O2: C1 1.421, C3 1.399
C3: O2 1.399, O4 1.404, C5 1.531, C10 1.541
O4: C3 1.404, H17 0.963
C5: C3 1.531, C6 1.543, H18 1.089, H19 1.092
C6: C5 1.543, C7 1.529, C8 1.531, C9 1.531
C7: C6 1.529, H20 1.091, H21 1.087, H22 1.090
C8: C6 1.531, H23 1.091, H24 1.091, H25 1.085
C9: C6 1.531, H26 1.091, H27 1.091, H28 1.091
C10: C3 1.541, F11 1.332, F12 1.342, F13 1.330
F11: C10 1.332
F12: C10 1.342
F13: C10 1.330

Angles: C1–O2–C3 116°, O2–C3–O4 112°, O2–C3–C5 116°, O2–C3–C10 103°, O4–C3–C5 104°, O4–C3–C10 107°, C5–C3–C10 115°, C3–C5–C6 123°, C5–C6–C7 114°, C5–C6–C8 112°, C5–C6–C9 105°, C7–C6–C8 109°, C7–C6–C9 108°, C8–C6–C9 107°, C3–C10–F11 111°, C3–C10–F12 110°, C3–C10–F13 113°, F11–C10–F12 107°, F11–C10–F13 108°, F12–C10–F13 107°

**O=[N+]([O-])CSCF**

atom x y z
O1 1.148 1.747 1.831
N2 1.069 0.862 0.998
O3 1.643 -0.218 1.046
C4 0.173 1.093 -0.178
S5 -1.394 0.252 0.021
C6 -0.909 -1.400 -0.464
F7 -0.629 -1.468 -1.812
H8 -0.015 2.159 -0.224
H9 0.697 0.731 -1.057
H10 -1.759 -2.043 -0.246
H11 -0.025 -1.714 0.084

Bonds of each atom but hydrogen, with their lengths:
O1: N2 1.218
N2: O1 1.218, O3 1.224, C4 1.496
O3: N2 1.224
C4: N2 1.496, S5 1.790, H8 1.083, H9 1.085
S5: C4 1.790, C6 1.789
C6: S5 1.789, F7 1.378, H10 1.088, H11 1.086
F7: C6 1.378

Angles: O1–N2–O3 126°, O1–N2–C4 118°, O3–N2–C4 117°, N2–C4–S5 111°, C4–S5–C6 100°, S5–C6–F7 111°